Bond lengths and angles, computed (isolated molecules, atoms numbered as in the SMILES, hydrogens last)

C#Cc1cccc(/C=C\c2ccc(C#N)cc2)c1

| bond | length (Å) |
| --- | --- |
| C1#C2 | 1.207 |
| C2-C3 | 1.431 |
| C3:C4 | 1.399 |
| C4:C5 | 1.387 |
| C5:C6 | 1.390 |
| C6:C7 | 1.397 |
| C7-C8 | 1.473 |
| C8=C9 | 1.342 |
| C9-C10 | 1.473 |
| C10:C11 | 1.398 |
| C11:C12 | 1.387 |
| C12:C13 | 1.395 |
| C13-C14 | 1.434 |
| C14#N15 | 1.158 |
| C13:C16 | 1.397 |
| C16:C17 | 1.385 |
| C7:C18 | 1.395 |
| C18:C3 | 1.396 |
| C17:C10 | 1.399 |

| angle | value (degrees) |
| --- | --- |
| C1-C2-C3 | 179.7 |
| C2-C3-C4 | 120.4 |
| C2-C3-C18 | 120.0 |
| C4-C3-C18 | 119.7 |
| C3-C4-C5 | 119.8 |
| C4-C5-C6 | 120.3 |
| C5-C6-C7 | 120.6 |
| C6-C7-C8 | 119.5 |
| C6-C7-C18 | 118.8 |
| C8-C7-C18 | 121.6 |
| C7-C8-C9 | 127.7 |
| C8-C9-C10 | 127.7 |
| C9-C10-C11 | 119.3 |
| C9-C10-C17 | 121.9 |

C#Cc1cccc(/C=C/c2ccc(F)cc2)c1

| bond | length (Å) |
| --- | --- |
| C1#C2 | 1.207 |
| C2-C3 | 1.431 |
| C3:C4 | 1.400 |
| C4:C5 | 1.386 |
| C5:C6 | 1.390 |
| C6:C7 | 1.398 |
| C7-C8 | 1.465 |
| C8=C9 | 1.342 |
| C9-C10 | 1.464 |
| C10:C11 | 1.398 |
| C11:C12 | 1.390 |
| C12:C13 | 1.381 |
| C13-F14 | 1.343 |
| C13:C15 | 1.385 |
| C15:C16 | 1.386 |
| C7:C17 | 1.398 |
| C17:C3 | 1.394 |
| C16:C10 | 1.401 |

| angle | value (degrees) |
| --- | --- |
| C1-C2-C3 | 179.8 |
| C2-C3-C4 | 120.1 |
| C2-C3-C17 | 120.0 |
| C4-C3-C17 | 119.9 |
| C3-C4-C5 | 119.6 |
| C4-C5-C6 | 120.3 |
| C5-C6-C7 | 121.0 |
| C6-C7-C8 | 118.9 |
| C6-C7-C17 | 118.4 |
| C8-C7-C17 | 122.8 |
| C7-C8-C9 | 125.9 |
| C8-C9-C10 | 125.9 |
| C9-C10-C11 | 118.8 |
| C9-C10-C16 | 123.0 |